# Reaction enthalpies from bond strengths, calculated (gas phase, 298.15 K, bond dissociation enthalpies in kJ/mol, from a machine-learned potential, ±2 kJ/mol)

C#CCC(=S)OC + N → CN + C#CCC(O)=S; broken C-O in C#CCC(=S)OC 256.4, N-H in N 448.6; formed C-N in CN 352.4, O-H in C#CCC(O)=S 345.0; ΔH 705.0 - 697.4 = 7.6 kJ/mol

CCC(=O)NCC(F)(F)F + CCl → CCCC(=O)NCC(F)(F)F + Cl; broken C-H in CCC(=O)NCC(F)(F)F 424.6, C-Cl in CCl 349.7; formed C-C in CCCC(=O)NCC(F)(F)F 376.2, H-Cl in Cl 431.1; ΔH 774.3 - 807.3 = -33.0 kJ/mol

OCc1ccc2c(Cl)c[nH]c2c1 + Br → OCc1ccc2c(Br)c[nH]c2c1 + Cl; broken C-Cl in OCc1ccc2c(Cl)c[nH]c2c1 425.6, Br-H in Br 364.7; formed C-Br in OCc1ccc2c(Br)c[nH]c2c1 366.3, Cl-H in Cl 431.1; ΔH 790.3 - 797.4 = -7.1 kJ/mol